**Calculated deprotonation enthalpies (gas phase, 298.15 K, machine-learned potential, ±2 kJ/mol)**

**COCCCCCC#N**

{"ion_formed": "COCCCC[CH-]C#N", "atom": "C", "deprotonation_enthalpy_kj_per_mol": 1561}

**COCCCCCC(=O)O**

{"ion_formed": "COCCCCCC(=O)[O-]", "atom": "O", "deprotonation_enthalpy_kj_per_mol": 1442}
{"ion_formed": "COCCCC[CH-]C(=O)O", "atom": "C", "deprotonation_enthalpy_kj_per_mol": 1540}

**COCCCCCC=O**

{"ion_formed": "COCCCC[CH-]C=O", "atom": "C", "deprotonation_enthalpy_kj_per_mol": 1515}

**COCCCCCS(C)(=O)=O**

{"ion_formed": "COCCCC[CH-]S(C)(=O)=O", "atom": "C", "deprotonation_enthalpy_kj_per_mol": 1531}
{"ion_formed": "[CH2-]S(=O)(=O)CCCCCOC", "atom": "C", "deprotonation_enthalpy_kj_per_mol": 1537}